Reaction energies, computed (isolated molecules, 298.15 K, machine-learned potential, ±0.6 kcal/mol)

reaction	reaction enthalpy (kcal/mol)
NNc1cnoc1 + O[N+](=O)[O-] -> NNc1conc1[N+](=O)[O-] + O	-24.4
O=Cc1csc(Br)n1 + ClCl -> O=Cc1nc(Br)sc1Cl + Cl	-22.2
COc1cc(OC)on1 + ClCl -> COc1cc(OCCl)no1 + Cl	-28.1